Enthalpies of isomers (computed, gas phase, 298.15 K)

C12H13N (±1 kJ/mol):

isomer	relative enthalpy (kJ/mol)
C#C/C(CCc1ccccc1)=N\C	0.0
C#C/C(CCc1ccccc1)=N/C	10.7

C10H14N4O2 (±3 kJ/mol):

isomer	relative enthalpy (kJ/mol)
NC(=O)N1CCC(Oc2ncccn2)CC1	0.0
O=C(N[C@H]1CCNCOC1)c1cnccn1	107.7
COC1(NC(=O)c2cncnn2)CCCC1	176.0
O=C(c1nccnn1)[C@]1(O)CCCCNC1	243.2
CC(=O)Nc1oncc1/N=N/C1CCCC1	278.1
CCc1nc([N+](=O)[O-])nc2c1[C@H](NC)CC2	343.1
CN(C)[C@H](COC#N)c1cc(NO)ccn1	372.1

C13H17NO (±3 kJ/mol):

isomer	relative enthalpy (kJ/mol)
CC(C)[C@H]1CC(=O)N(c2ccccc2)C1	0.0
CC[C@H]1CCN(c2ccccc2)C(=O)C1	19.3
CC(=O)[C@H]1CCC[C@@H](c2ccccc2)N1	57.1
CC(=O)[C@H]1CCN(Cc2ccccc2)C1	96.1
CN(C)[C@H]1CC[C@@H](c2ccccc2)C1=O	114.2
NC[C@H]1CCC=C[C@@H]1Oc1ccccc1	135.5
CN(C)C1=CCC[C@H]1Oc1ccccc1	171.5
CC(=O)c1cc(N(C)C)ccc1C1CC1	187.7
Nc1ccc(/C=C/[C@H]2C[C@@H]2CCO)cc1	187.8
C=C[C@H](OC/C=C\N)c1ccc(C)cc1	201.6
C=CC/C(Cc1ccc(OC)cc1)=N\C	216.8
C=C(/C=C/c1ccc(OC)cc1)N(C)C	231.0

C7H12F3NO (±0.9 kJ/mol):

isomer	relative enthalpy (kJ/mol)
CO[C@H]1CCC[C@H](C(F)(F)F)N1	0.0
CO[C@H]1CCC[C@@H](C(F)(F)F)N1	1.0

C14H15ClO2 (±1.1 kJ/mol):

isomer	relative enthalpy (kJ/mol)
O=C(/C=C\[C@H](O)c1ccc(Cl)cc1)C1CCC1	0.0
O=C(/C=C/[C@H](O)c1ccc(Cl)cc1)C1CCC1	0.6

C11H18 (±0.9 kJ/mol):

isomer	relative enthalpy (kJ/mol)
C=CC[C@H]1C[C@@H]1/C=C/C(C)C	0.0
C=CC[C@H]1C[C@@H]1/C=C\C(C)C	3.2
C=CC[C@H]1C[C@H]1/C=C/C(C)C	4.8
C=CC[C@H]1C[C@H]1/C=C\C(C)C	9.4

C9H8O2 (±0.9 kJ/mol):

isomer	relative enthalpy (kJ/mol)
O=C/C=C/Oc1ccccc1	0.0
O=C/C=C\Oc1ccccc1	6.9

C6H8N2O4 (±0.9 kJ/mol):

isomer	relative enthalpy (kJ/mol)
NC(=O)C/C=C\C(=O)C[N+](=O)[O-]	0.0
NC(=O)C/C=C/C(=O)C[N+](=O)[O-]	3.8